Dissociation curves of CCO and Oc1ccccn1, O···H, calculated (isolated molecules, molecules kept rigid in the shapes that they have in contact, zero with the same shapes far apart, from a machine-learned potential, ±0.4 kJ/mol)

distance (Å): energy (kJ/mol)
1.38: -16
1.58: -45
1.78: -51
1.98: -48
2.18: -41
2.48: -30
2.78: -22
3.28: -12
3.78: -6
4.78: -2
5.78: -1
7.78: 0